Vibrations (computed, isolated molecules, harmonic):

**O/N=C/C#Cc1nnno1, C4H2N4O2**

Harmonic vibrations (cm^-1): 35, 58, 81, 178, 190, 354, 372, 434, 456, 494, 509, 682, 692, 719, 746, 926, 971, 1021, 1027, 1058, 1138, 1281, 1353, 1419, 1445, 1568, 1644, 2309, 3154, 3830
Zero-point energy: 43.1 kcal/mol
Entropy at 298.15 K (vibrations below 60 cm^-1 counted as 60): 396.3 J/(mol K)
Rotational constants (GHz): 8.388, 0.447, 0.424

**O/N=C\C#Cc1nnno1, C4H2N4O2**

Harmonic vibrations (cm^-1): 19, 56, 90, 153, 240, 369, 403, 454, 465, 497, 599, 683, 722, 747, 794, 864, 963, 971, 1021, 1055, 1123, 1331, 1351, 1392, 1420, 1563, 1654, 2302, 3220, 3828
Zero-point energy: 43.4 kcal/mol
Entropy at 298.15 K (vibrations below 60 cm^-1 counted as 60): 393.0 J/(mol K)
Rotational constants (GHz): 5.201, 0.560, 0.506

**O/N=C/C(=C(\Sc1nnsn1)c1ccsc1Cl)n1ncnn1, C9H5ClN8OS3**

Harmonic vibrations (cm^-1): 8, 27, 34, 40, 48, 57, 64, 85, 118, 134, 146, 170, 186, 202, 244, 259, 278, 314, 321, 336, 388, 408, 448, 452, 478, 493, 537, 545, 627, 632, 646, 689, 690, 710, 718, 727, 739, 760, 810, 849, 862, 880, 892, 907, 951, 984, 1012, 1014, 1034, 1042, 1062, 1127, 1150, 1158, 1193, 1207, 1263, 1270, 1278, 1282, 1314, 1392, 1418, 1423, 1456, 1467, 1485, 1565, 1637, 1659, 3161, 3225, 3257, 3296, 3833
Zero-point energy: 98.0 kcal/mol
Entropy at 298.15 K (vibrations below 60 cm^-1 counted as 60): 624.8 J/(mol K)
Rotational constants (GHz): 0.289, 0.175, 0.137

**O/N=C\C(=C(/Sc1nnsn1)c1ccsc1Cl)n1ncnn1, C9H5ClN8OS3**

Harmonic vibrations (cm^-1): 20, 31, 41, 52, 58, 60, 72, 79, 121, 131, 143, 164, 184, 223, 251, 257, 282, 284, 332, 397, 411, 432, 453, 479, 489, 506, 545, 558, 594, 628, 657, 680, 699, 713, 719, 728, 738, 803, 810, 849, 863, 870, 892, 893, 900, 946, 983, 1011, 1032, 1043, 1066, 1105, 1130, 1151, 1158, 1211, 1253, 1273, 1276, 1316, 1328, 1378, 1394, 1418, 1421, 1456, 1485, 1570, 1677, 1692, 3202, 3222, 3256, 3296, 3834
Zero-point energy: 98.2 kcal/mol
Entropy at 298.15 K (vibrations below 60 cm^-1 counted as 60): 621.2 J/(mol K)
Rotational constants (GHz): 0.311, 0.196, 0.146